Conformers (calculated, gas phase, atoms numbered as in the SMILES, hydrogens last, machine-learned potential, ±0.1 kcal/mol)

**O=S(=O)(O)COC(F)(F)F**

conformer: shape | energy above the lowest (kcal/mol)
1: O1-S2-O4-H11 -158°; O1-S2-C5-O6 -171°; S2-C5-O6-C7 -177°; C5-O6-C7-F8 -178° | 0.00
2: O1-S2-O4-H11 -157°; O1-S2-C5-O6 169°; S2-C5-O6-C7 86°; C5-O6-C7-F8 -78° | 0.60
3: O1-S2-O4-H11 -147°; O1-S2-C5-O6 -52°; S2-C5-O6-C7 -179°; C5-O6-C7-F8 180° | 1.66
4: O1-S2-O4-H11 -141°; O1-S2-C5-O6 66°; S2-C5-O6-C7 -174°; C5-O6-C7-F8 -179° | 2.44
5: O1-S2-O4-H11 -145°; O1-S2-C5-O6 -35°; S2-C5-O6-C7 -82°; C5-O6-C7-F8 -42° | 2.48

**O=S(=O)(O)C[SiH3]**

1: O1-S2-O4-H7 8°; O1-S2-C5-Si6 70° | 0.00
2: O1-S2-O4-H7 -137°; O1-S2-C5-Si6 -47° | 0.14

**O=[N+]([O-])c1ccc(CS(=O)(=O)O)cc1**

1: O1-N2-C4-C5 178°; C6-C7-C8-S9 -81°; C7-C8-S9-O10 -173°; C8-S9-O12-H19 99° | 0.00
2: O1-N2-C4-C5 -1°; C6-C7-C8-S9 -92°; C7-C8-S9-O10 64°; C8-S9-O12-H19 107° | 0.76
3: O1-N2-C4-C5 -179°; C6-C7-C8-S9 80°; C7-C8-S9-O10 -52°; C8-S9-O12-H19 107° | 0.87

**C#CCCS(C)(=O)=O**

1: C2-C3-C4-S5 80°; C3-C4-S5-C6 -74° | 0.00
2: C2-C3-C4-S5 -180°; C3-C4-S5-C6 -180° | 0.15
3: C2-C3-C4-S5 -178°; C3-C4-S5-C6 -71° | 0.61
4: C2-C3-C4-S5 81°; C3-C4-S5-C6 175° | 2.57
5: C2-C3-C4-S5 -64°; C3-C4-S5-C6 -51° | 3.26

**C=CCCS(C)(=O)=O**

1: C1-C2-C3-C4 -115°; C2-C3-C4-S5 -178°; C3-C4-S5-C6 -179° | 0.00
2: C1-C2-C3-C4 0°; C2-C3-C4-S5 180°; C3-C4-S5-C6 -180° | 0.16
3: C1-C2-C3-C4 -118°; C2-C3-C4-S5 -173°; C3-C4-S5-C6 -68° | 0.18
4: C1-C2-C3-C4 -117°; C2-C3-C4-S5 178°; C3-C4-S5-C6 68° | 0.39
5: C1-C2-C3-C4 1°; C2-C3-C4-S5 176°; C3-C4-S5-C6 69° | 0.42

**CC#CCS(C)(=O)=O**

conformer: shape; energy above the lowest (kcal/mol)
1: C3-C4-S5-C6 -57°; 0.00
2: C3-C4-S5-C6 -180°; 2.04